# Deprotonation enthalpies of O=C(Nc1ccnnc1)c1ccc(F)c(B(O)O)c1F, computed (gas phase, 298.15 K, ±0.03 eV)

| ion formed | atom | deprotonation enthalpy (eV) |
| --- | --- | --- |
| O=C([N-]c1ccnnc1)c1ccc(F)c(B(O)O)c1F | N | 14.128 |
| O=C(Nc1ccnnc1)c1ccc(F)c(B([O-])O)c1F | O | 14.686 |